Geometry, calculated (gas phase, Å, at the energy minimum)

CS[C@@H]1OCC[C@H](C(=O)N[C@@H]2Cc3ccccc3N2)CO1, C15H20N2O3S

Rotational constants (GHz): 1.000, 0.091, 0.088

41
CS[C@@H]1OCC[C@H](C(=O)N[C@@H]2Cc3ccccc3N2)CO1 C15H20N2O3S
H -1.04 -2.18 1.74
C 1.09 -0.68 -3.95
H 1.22 -1.60 -4.53
C 0.34 1.47 -4.58
H -0.03 1.34 3.52
O 0.13 0.10 -4.66
H -1.40 0.11 1.98
C 0.58 -1.03 -2.56
C -0.19 -1.81 6.42
C -0.60 -2.97 5.76
H -1.18 1.09 -2.66
S -1.16 2.19 -5.28
H 1.24 -1.79 -2.13
H -0.41 -1.47 -2.66
C 0.33 0.34 3.28
H 0.43 0.24 6.20
H -1.00 -3.92 3.87
H 2.05 -0.16 -3.92
C -0.69 -3.02 4.37
N 0.27 0.14 0.81
H 1.21 1.79 -5.16
H -0.13 -1.80 7.50
N -0.35 -1.69 2.27
C -0.37 -1.87 3.66
H -0.34 2.16 -1.53
O 0.63 1.91 -3.28
H 1.49 0.50 -1.34
C 0.49 0.17 -1.62
H -0.44 4.21 -4.17
C -0.37 -0.24 2.04
C 0.03 -0.70 4.32
C 0.12 -0.67 5.70
H 1.41 0.40 3.10
H -1.46 4.51 -5.60
H -0.85 -3.85 6.34
H 0.24 4.08 -5.81
C -0.64 3.91 -5.20
C -0.29 -0.21 -0.38
H 1.26 0.35 0.83
C -0.21 1.37 -2.26
O -1.39 -0.75 -0.43

CS[C@@H]1OCC[C@@H](C(=O)c2nccc(NC=O)n2)S1, C11H13N3O3S2

Rotational constants (GHz): 0.573, 0.166, 0.151

32
CS[C@@H]1OCC[C@@H](C(=O)c2nccc(NC=O)n2)S1 C11H13N3O3S2
C -1.28 0.64 -2.33
N 0.77 -1.89 3.49
H -1.93 -1.05 -4.64
C 0.95 1.29 0.03
N 0.80 -0.29 1.86
C -0.44 1.57 3.38
C -0.21 0.32 3.93
C 0.78 1.39 -3.14
C 1.67 0.51 -2.28
H -0.51 0.07 4.93
H 0.60 2.35 -2.65
H 2.61 1.04 -2.10
H -2.02 -2.07 -3.18
H -0.95 2.33 3.95
O -0.47 0.77 -3.45
O 0.04 -1.99 5.66
S -2.93 0.13 -2.81
C 1.05 0.13 -0.94
C 0.52 0.94 1.44
H -1.40 1.61 -1.82
H 1.22 -2.42 2.76
H -3.48 -1.73 -4.12
C -2.53 -1.33 -3.79
C 0.56 -2.50 4.69
H 0.93 -3.53 4.69
H 1.89 -0.41 -2.83
H 1.26 1.58 -4.10
N -0.08 1.91 2.14
S -0.63 -0.56 -1.12
O 1.17 2.43 -0.28
H 1.61 -0.67 -0.46
C 0.44 -0.59 3.11